**Effects of one substituent (computed, isolated molecules, 298.15 K, ±0.018 eV)**

**Bond dissociation enthalpy**

substituent: molecule, product, bond dissociation enthalpy (eV)
- H: CC(=O)Nc1cccc(N(C)C)c1, CC([NH])=O + CN(C)c1c[c]ccc1, 4.775
- ethyl: CCCC(=O)Nc1cccc(N(C)C)c1, CCCC([NH])=O + CN(C)c1c[c]ccc1, 4.794
- tert-butyl: CN(C)c1cccc(NC(=O)CC(C)(C)C)c1, CN(C)c1c[c]ccc1 + CC(C)(C)CC([NH])=O, 4.802
- isopropyl: CC(C)CC(=O)Nc1cccc(N(C)C)c1, CC(C)CC([NH])=O + CN(C)c1c[c]ccc1, 4.805
- cyclopropyl: CN(C)c1cccc(NC(=O)CC2CC2)c1, CN(C)c1c[c]ccc1 + [NH]C(=O)CC1CC1, 4.836
- hydroxy: CN(C)c1cccc(NC(=O)CO)c1, CN(C)c1c[c]ccc1 + [NH]C(=O)CO, 4.840
- trifluoromethyl: CN(C)c1cccc(NC(=O)CC(F)(F)F)c1, CN(C)c1c[c]ccc1 + [NH]C(=O)CC(F)(F)F, 4.862
- amino: CN(C)c1cccc(NC(=O)CN)c1, CN(C)c1c[c]ccc1 + [NH]C(=O)CN, 4.889
- formyl: CN(C)c1cccc(NC(=O)CC=O)c1, CN(C)c1c[c]ccc1 + [NH]C(=O)CC=O, 4.897
- bromo: CN(C)c1cccc(NC(=O)CBr)c1, CN(C)c1c[c]ccc1 + [NH]C(=O)CBr, 4.902
- methoxycarbonyl: COC(=O)CC(=O)Nc1cccc(N(C)C)c1, COC(=O)CC([NH])=O + CN(C)c1c[c]ccc1, 4.919
- ethynyl: C#CCC(=O)Nc1cccc(N(C)C)c1, C#CCC([NH])=O + CN(C)c1c[c]ccc1, 4.925

- acetyl: CC(=O)CNCN, CC(=O)[CH]NCN + [H], 3.303
- vinyl: C=CCNCN, C=C[CH]NCN + [H], 3.342
- carboxy: NCNCC(=O)O, NCN[CH]C(=O)O + [H], 3.422
- methylthio: CSCNCN, CS[CH]NCN + [H], 3.869
- mercapto: NCNCS, NCN[CH]S + [H], 3.931
- isopropyl: CC(C)CNCN, CC(C)[CH]NCN + [H], 3.948
- benzyl: NCNCCc1ccccc1, NCN[CH]Cc1ccccc1 + [H], 3.980
- amino: NCNCN, N[CH]NCN + [H], 3.990
- H: CNCN, [CH2]NCN + [H], 4.015
- acetamido: CC(=O)NCNCN, CC(=O)N[CH]NCN + [H], 4.051
- acetoxy: CC(=O)OCNCN, CC(=O)O[CH]NCN + [H], 4.217
- bromo: NCNCBr, NCN[CH]Br + [H], 4.232

**Deprotonation enthalpy**

substituent: molecule, product, deprotonation enthalpy (eV)
- carboxy: O=C(O)CNC[N+](=O)[O-], O=C(O)CN[CH-][N+](=O)[O-], 14.547
- acetamido: CC(=O)NCNC[N+](=O)[O-], CC(=O)NCN[CH-][N+](=O)[O-], 14.901
- cyano: N#CCNC[N+](=O)[O-], N#CCN[CH-][N+](=O)[O-], 14.957
- formyl: O=CCNC[N+](=O)[O-], O=CCN[CH-][N+](=O)[O-], 15.188
- amino: NCNC[N+](=O)[O-], NCN[CH-][N+](=O)[O-], 15.251
- acetoxy: CC(=O)OCNC[N+](=O)[O-], CC(=O)OCN[CH-][N+](=O)[O-], 15.252
- fluoro: O=[N+]([O-])CNCF, O=[N+]([O-])[CH-]NCF, 15.264
- benzyl: O=[N+]([O-])CNCCc1ccccc1, O=[N+]([O-])[CH-]NCCc1ccccc1, 15.282
- dimethylamino: CN(C)CNC[N+](=O)[O-], CN(C)CN[CH-][N+](=O)[O-], 15.369
- methoxy: COCNC[N+](=O)[O-], COCN[CH-][N+](=O)[O-], 15.398
- methyl: CCNC[N+](=O)[O-], CCN[CH-][N+](=O)[O-], 15.478
- H: CNC[N+](=O)[O-], CN[CH-][N+](=O)[O-], 15.491